# Tautomeric equilibria, calculated (isolated molecules, 298.15 K, ±2 kJ/mol)

tautomer A	tautomer B	ΔH (A to B) (kJ/mol)	ΔG (A to B) (kJ/mol)
CC(=O)Nc1cnc(C=O)nc1	C=C(O)N=C1C=NC(C=O)N=C1	215	218
CC(=O)Nc1cnc(C=O)nc1	CC(=O)N=C1C=NC(C=O)N=C1	151	150
CC(=O)Nc1cnc(C=O)nc1	C=C(O)N=C1C=NC(=CO)N=C1	163	169
CC(=O)Nc1cnc(C=O)nc1	C=C(O)Nc1cnc(C=O)nc1	100	102
CC(=O)Nc1cnc(CN)nc1	C=C(O)Nc1cnc(CN)nc1	101	103